## Bonds broken and formed, calculated (gas phase, 298.15 K, bond dissociation enthalpies in kJ/mol, machine-learned potential, ±2 kJ/mol)

C#CC(C)(C)CC(C)C + [H][H] -> C + C#CC(C)CC(C)C
Broken: C-C in C#CC(C)(C)CC(C)C 312, H-H in [H][H] 435
Formed: C-H in C 438, C-H in C#CC(C)CC(C)C 362
ΔH = 747 - 800 = -53 kJ/mol